# Enthalpies of homolysis, computed (isolated molecules, 298.15 K, ±0.7 kcal/mol)

## COC(C(F)(F)F)S(=O)(=O)c1cc(C=O)oc1S(N)(=O)=O

| bond | radicals formed | enthalpy of homolysis (kcal/mol) |
| --- | --- | --- |
| C-S | CO[CH]C(F)(F)F + NS(=O)(=O)c1oc(C=O)cc1[S](=O)=O | 63.4 |
| N-S | COC(C(F)(F)F)S(=O)(=O)c1cc(C=O)oc1[S](=O)=O + amino radical ([NH2]) | 84.2 |
| C-C | CO[CH]S(=O)(=O)c1cc(C=O)oc1S(N)(=O)=O + F[C](F)F | 85.7 |
| C-O | methoxy radical (C[O]) + NS(=O)(=O)c1oc(C=O)cc1S(=O)(=O)[CH]C(F)(F)F | 86.1 |
| C-O | methyl radical ([CH3]) + NS(=O)(=O)c1oc(C=O)cc1S(=O)(=O)C([O])C(F)(F)F | 87.4 |
| C-S | COC([S](=O)=O)C(F)(F)F + NS(=O)(=O)c1[c]cc(C=O)o1 | 87.5 |
| C-S | COC(C(F)(F)F)S(=O)(=O)c1[c]oc(C=O)c1 + N[S](=O)=O | 89.5 |
| C-H | COC(C(F)(F)F)S(=O)(=O)c1cc([C]=O)oc1S(N)(=O)=O + hydrogen atom ([H]) | 92.2 |
| C-H | CO[C](C(F)(F)F)S(=O)(=O)c1cc(C=O)oc1S(N)(=O)=O + hydrogen atom ([H]) | 97.3 |
| C-H | [CH2]OC(C(F)(F)F)S(=O)(=O)c1cc(C=O)oc1S(N)(=O)=O + hydrogen atom ([H]) | 99.4 |
| C-C | COC(C(F)(F)F)S(=O)(=O)c1c[c]oc1S(N)(=O)=O + formyl radical ([CH]=O) | 105.0 |
| N-H | COC(C(F)(F)F)S(=O)(=O)c1cc(C=O)oc1S([NH])(=O)=O + hydrogen atom ([H]) | 111.4 |
| C-H | COC(C(F)(F)F)S(=O)(=O)c1[c]c(C=O)oc1S(N)(=O)=O + hydrogen atom ([H]) | 123.7 |
| C-F | COC([C](F)F)S(=O)(=O)c1cc(C=O)oc1S(N)(=O)=O + fluorine atom ([F]) | 125.8 |

## COC(C(N)=O)N(CN)c1cc(Br)c(Cl)c(CO)c1

| bond | radicals formed | enthalpy of homolysis (kcal/mol) |
| --- | --- | --- |
| C-N | CO[CH]C(N)=O + NC[N]c1cc(Br)c(Cl)c(CO)c1 | 64.1 |
| C-N | COC([N]c1cc(Br)c(Cl)c(CO)c1)C(N)=O + [CH2]N | 66.8 |
| C-O | methoxy radical (C[O]) + NCN([CH]C(N)=O)c1cc(Br)c(Cl)c(CO)c1 | 76.5 |
| C-N | [CH2]N(c1cc(Br)c(Cl)c(CO)c1)C(OC)C(N)=O + amino radical ([NH2]) | 79.3 |
| C-C | CO[CH]N(CN)c1cc(Br)c(Cl)c(CO)c1 + N[C]=O | 80.1 |
| C-Br | COC(C(N)=O)N(CN)c1c[c]c(Cl)c(CO)c1 + bromine atom ([Br]) | 81.3 |
| C-O | [CH2]c1cc(N(CN)C(OC)C(N)=O)cc(Br)c1Cl + hydroxyl radical ([OH]) | 82.0 |
| C-O | methyl radical ([CH3]) + NCN(c1cc(Br)c(Cl)c(CO)c1)C([O])C(N)=O | 82.7 |
| C-H | CO[C](C(N)=O)N(CN)c1cc(Br)c(Cl)c(CO)c1 + hydrogen atom ([H]) | 83.0 |
| C-H | COC(C(N)=O)N(CN)c1cc(Br)c(Cl)c([CH]O)c1 + hydrogen atom ([H]) | 83.8 |
| C-H | COC(C(N)=O)N([CH]N)c1cc(Br)c(Cl)c(CO)c1 + hydrogen atom ([H]) | 90.0 |
| C-Cl | COC(C(N)=O)N(CN)c1cc(Br)[c]c(CO)c1 + chlorine atom ([Cl]) | 94.6 |
| C-H | [CH2]OC(C(N)=O)N(CN)c1cc(Br)c(Cl)c(CO)c1 + hydrogen atom ([H]) | 95.1 |
| C-N | COC([N]CN)C(N)=O + OCc1c[c]cc(Br)c1Cl | 95.2 |
| N-H | COC(C(N)=O)N(C[NH])c1cc(Br)c(Cl)c(CO)c1 + hydrogen atom ([H]) | 98.2 |
| C-N | COC([C]=O)N(CN)c1cc(Br)c(Cl)c(CO)c1 + amino radical ([NH2]) | 101.0 |
| C-C | COC(C(N)=O)N(CN)c1c[c]c(Cl)c(Br)c1 + [CH2]O | 101.0 |
| O-H | COC(C(N)=O)N(CN)c1cc(Br)c(Cl)c(C[O])c1 + hydrogen atom ([H]) | 107.1 |
| C-H | COC(C(N)=O)N(CN)c1[c]c(Br)c(Cl)c(CO)c1 + hydrogen atom ([H]) | 111.8 |
| C-H | COC(C(N)=O)N(CN)c1[c]c(CO)c(Cl)c(Br)c1 + hydrogen atom ([H]) | 112.4 |
| N-H | COC(C([NH])=O)N(CN)c1cc(Br)c(Cl)c(CO)c1 + hydrogen atom ([H]) | 113.6 |

## COC(C)(C#Cc1nnc[nH]1)CS(C)(=O)=O

| bond | radicals formed | enthalpy of homolysis (kcal/mol) |
| --- | --- | --- |
| C-O | methoxy radical (C[O]) + C[C](C#Cc1nnc[nH]1)CS(C)(=O)=O | 71.6 |
| C-C | CO[C](C#Cc1nnc[nH]1)CS(C)(=O)=O + methyl radical ([CH3]) | 72.3 |
| C-S | COC(C)(C#Cc1nnc[nH]1)C[S](=O)=O + methyl radical ([CH3]) | 73.4 |
| C-S | [CH2]C(C)(C#Cc1nnc[nH]1)OC + C[S](=O)=O | 75.9 |
| C-C | CO[C](C)C#Cc1nnc[nH]1 + [CH2]S(C)(=O)=O | 76.6 |
| C-O | methyl radical ([CH3]) + CC([O])(C#Cc1nnc[nH]1)CS(C)(=O)=O | 87.0 |
| C-H | [CH2]OC(C)(C#Cc1nnc[nH]1)CS(C)(=O)=O + hydrogen atom ([H]) | 97.0 |
| C-H | COC(C)(C#Cc1nnc[nH]1)[CH]S(C)(=O)=O + hydrogen atom ([H]) | 102.8 |
| N-H | COC(C)(C#CC1=NN=C[N]1)CS(C)(=O)=O + hydrogen atom ([H]) | 103.1 |
| C-H | [CH2]C(C#Cc1nnc[nH]1)(CS(C)(=O)=O)OC + hydrogen atom ([H]) | 103.1 |
| C-H | [CH2]S(=O)(=O)CC(C)(C#Cc1nnc[nH]1)OC + hydrogen atom ([H]) | 105.2 |
| C-C | CO[C](C)CS(C)(=O)=O + [C]#Cc1nnc[nH]1 | 117.9 |
| C-H | COC(C)(C#Cc1nn[c][nH]1)CS(C)(=O)=O + hydrogen atom ([H]) | 118.7 |
| C-C | [C]#CC(C)(CS(C)(=O)=O)OC + [c]1nnc[nH]1 | 149.0 |

## COC(C)(C)c1ccccc1C(C)c1ncc(N)cn1

| bond | radicals formed | enthalpy of homolysis (kcal/mol) |
| --- | --- | --- |
| C-C | COC(C)(C)c1ccccc1[CH]c1ncc(N)cn1 + methyl radical ([CH3]) | 72.1 |
| C-O | methoxy radical (C[O]) + C[C](C)c1ccccc1C(C)c1ncc(N)cn1 | 77.9 |
| C-C | CO[C](C)c1ccccc1C(C)c1ncc(N)cn1 + methyl radical ([CH3]) | 78.2 |
| C-O | methyl radical ([CH3]) + CC(c1ncc(N)cn1)c1ccccc1C(C)(C)[O] | 81.9 |
| C-H | COC(C)(C)c1ccccc1[C](C)c1ncc(N)cn1 + hydrogen atom ([H]) | 85.5 |
| C-C | COC(C)(C)c1[c]cccc1 + C[CH]c1ncc(N)cn1 | 86.9 |
| C-C | C[CH]c1ccccc1C(C)(C)OC + Nc1cn[c]nc1 | 89.6 |
| N-H | COC(C)(C)c1ccccc1C(C)c1ncc([NH])cn1 + hydrogen atom ([H]) | 91.1 |
| C-C | CO[C](C)C + CC(c1[c]cccc1)c1ncc(N)cn1 | 94.8 |
| C-H | [CH2]OC(C)(C)c1ccccc1C(C)c1ncc(N)cn1 + hydrogen atom ([H]) | 96.8 |
| C-H | [CH2]C(C)(OC)c1ccccc1C(C)c1ncc(N)cn1 + hydrogen atom ([H]) | 102.0 |
| C-H | [CH2]C(c1ncc(N)cn1)c1ccccc1C(C)(C)OC + hydrogen atom ([H]) | 102.0 |
| C-N | COC(C)(C)c1ccccc1C(C)c1nc[c]cn1 + amino radical ([NH2]) | 104.8 |
| C-H | COC(C)(C)c1ccccc1C(C)c1n[c]c(N)cn1 + hydrogen atom ([H]) | 105.2 |
| C-H | COC(C)(C)c1[c]cccc1C(C)c1ncc(N)cn1 + hydrogen atom ([H]) | 110.1 |
| C-H | COC(C)(C)c1ccc[c]c1C(C)c1ncc(N)cn1 + hydrogen atom ([H]) | 112.2 |
| C-H | COC(C)(C)c1cc[c]cc1C(C)c1ncc(N)cn1 + hydrogen atom ([H]) | 112.5 |
| C-H | COC(C)(C)c1c[c]ccc1C(C)c1ncc(N)cn1 + hydrogen atom ([H]) | 112.5 |